Deprotonation enthalpy by substituent, computed (gas phase, 298.15 K, ±2 kJ/mol):

| substituent | molecule | product | deprotonation enthalpy (kJ/mol) |
| --- | --- | --- | --- |
| cyclopropyl | O=CC1CC(=O)N(C2CC2)C1 | O=CC1[CH-]C(=O)N(C2CC2)C1 | 1514 |
| aminomethyl | NCN1CC(C=O)CC1=O | NCN1CC(C=O)[CH-]C1=O | 1517 |
| carbamoyl | NC(=O)N1CC(C=O)CC1=O | NC(=O)N1CC(C=O)[CH-]C1=O | 1455 |
| isopropyl | CC(C)N1CC(C=O)CC1=O | CC(C)N1CC(C=O)[CH-]C1=O | 1519 |
| methyl | CN1CC(C=O)CC1=O | CN1CC(C=O)[CH-]C1=O | 1518 |